Enthalpies of isomers of C5H8ClNOS, calculated (gas phase, 298.15 K, from a machine-learned potential, ±0.008 eV)

isomer	relative enthalpy (eV)
CS[C@@H]1C(=O)N[C@@H]1CCl	0.040
CS[C@@H]1C(=O)N[C@H]1CCl	0.000